# Geometry and vibrations of COc1ccc(CC(=O)/C=C(/O)CC(C)=O)cc1, C14H16O4 (calculated, gas phase, Å, at the energy minimum)

34
COc1ccc(CC(=O)/C=C(/O)CC(C)=O)cc1
H 0.742 3.433 -1.386
C 0.365 -3.916 -3.340
H 2.329 4.873 2.477
H 0.670 -4.101 0.418
O 2.201 4.077 0.566
O -2.424 -0.793 -1.104
H -0.698 1.407 2.873
C 0.414 2.979 -0.462
H 1.083 -4.640 -3.709
H -1.676 -3.850 -1.182
O 0.213 -3.452 0.986
H -0.623 -4.105 -3.759
H -1.123 -2.339 -1.824
H 0.655 -2.911 -3.651
C -1.113 1.568 0.780
H 3.752 5.016 1.422
H -0.811 -1.317 1.737
C -2.303 0.641 0.792
C 0.728 2.680 1.910
H 3.359 3.453 2.170
O 1.103 -4.613 -1.193
C 0.307 -3.958 -1.843
C 2.944 4.363 1.734
H -1.238 1.941 -1.332
C -0.814 -3.172 -1.199
C 1.131 3.249 0.707
H 1.260 2.875 2.827
C -1.088 -1.558 0.719
H -3.162 1.102 0.310
C -0.690 2.149 -0.422
C -0.560 -2.688 0.201
H -2.564 0.392 1.822
C -0.390 1.844 1.931
C -1.976 -0.630 0.024

Vibrational wavenumbers, cm⁻¹: 10, 17, 24, 29, 57, 70, 96, 129, 143, 150, 182, 221, 255, 264, 297, 335, 355, 374, 402, 422, 429, 452, 499, 520, 530, 540, 614, 646, 663, 705, 734, 765, 796, 822, 826, 842, 849, 859, 875, 914, 944, 955, 971, 982, 1000, 1032, 1054, 1082, 1104, 1133, 1183, 1195, 1196, 1211, 1213, 1218, 1229, 1284, 1302, 1308, 1337, 1343, 1357, 1373, 1407, 1447, 1454, 1470, 1479, 1480, 1483, 1490, 1506, 1518, 1553, 1630, 1662, 1667, 1727, 1758, 3015, 3020, 3046, 3057, 3088, 3117, 3119, 3132, 3158, 3169, 3172, 3177, 3187, 3205, 3220, 3509
Zero-point energy: 723 kJ/mol
Entropy at 298.15 K (vibrations below 60 cm^-1 counted as 60): 577.8 J/(mol K)
Rotational constants (GHz): 0.666, 0.179, 0.167